Calculated positions (Å), relaxed molecules. Atoms in no particular order

{"atoms": ["C", "H", "H", "H", "C", "C", "H", "C", "C", "H", "H", "H", "C", "H", "C", "C", "H", "H", "H", "C", "C", "H", "H", "C", "P", "O", "C", "H", "H"],
 "positions": [[-1.123, -0.414, 3.904], [-1.492, -1.404, 4.167], [0.753, -1.402, 0.771], [-1.071, 0.267, -0.51], [2.288, 1.032, -2.244], [-0.169, 1.326, 1.987], [0.125, -2.44, 2.054], [0.441, -1.425, 1.813], [-0.124, 0.466, -0.99], [0.988, 2.842, 1.152], [-0.286, 1.936, 2.879], [-2.728, -1.906, -2.913], [1.372, 0.196, -2.863], [-2.047, -1.635, -1.29], [0.536, 1.87, 0.98], [0.155, -0.084, -2.238], [3.226, 1.262, -2.731], [1.285, -1.149, 2.445], [1.569, -0.243, -3.83], [2.002, 1.582, -0.997], [-0.82, -0.98, -2.935], [-1.846, 0.319, 4.261], [-2.706, -0.28, -2.191], [-2.163, -1.22, -2.291], [-0.989, -0.296, 2.076], [-0.532, -1.496, -3.995], [0.804, 1.289, -0.344], [2.719, 2.236, -0.52], [-0.165, -0.245, 4.397]]}

Bonds of each atom but hydrogen, with their lengths:
C1: H2 1.089, H22 1.090, P25 1.837, H29 1.091
C5: C13 1.386, H17 1.082, C20 1.393
C6: H11 1.087, C15 1.344, P25 1.820
C8: H3 1.088, H7 1.090, H18 1.090, P25 1.841
C9: H4 1.080, C16 1.392, C27 1.399
C13: C5 1.386, C16 1.396, H19 1.080
C15: C6 1.344, H10 1.086, C27 1.470
C16: C9 1.392, C13 1.396, C21 1.496
C20: C5 1.393, C27 1.396, H28 1.081
C21: C16 1.496, C24 1.509, O26 1.214
C24: H12 1.085, H14 1.090, C21 1.509, H23 1.090
P25: C1 1.837, C6 1.820, C8 1.841
O26: C21 1.214
C27: C9 1.399, C15 1.470, C20 1.396

Double bonds: C6=C15, C21=O26
Aromatic bonds: C5:C13, C5:C20, C9:C16, C9:C27, C13:C16, C20:C27

SMILES: CC(=O)c1cccc(/C=C\P(C)C)c1

Atoms in the order of the SMILES: C24, C21, O26, C16, C13, C5, C20, C27, C15, C6, P25, C1, C8, C9

---

{"atoms": ["H", "H", "H", "H", "C", "C", "N", "C", "H", "H", "C", "H", "C", "O", "O", "O", "C", "C", "H", "H", "H", "H", "C", "C", "S"],
 "positions": [[-0.87, -2.518, 0.436], [1.759, -0.514, -2.897], [-0.772, 1.759, 0.353], [-0.438, 0.667, -4.186], [-0.569, 0.827, 0.864], [0.248, -0.355, 2.763], [0.85, -0.342, 4.101], [0.007, 0.85, 2.128], [-0.005, 1.868, -2.148], [1.63, 1.942, -2.8], [-0.062, -1.576, 2.179], [0.267, 1.776, 2.619], [-0.896, -0.38, 0.249], [1.053, -1.42, 4.641], [1.113, 0.745, 4.594], [0.247, 1.343, -4.136], [1.0, -0.036, -2.279], [-0.633, -1.578, 0.917], [-1.797, 0.613, -1.422], [-2.407, -1.011, -1.137], [0.141, -2.49, 2.714], [1.363, -0.002, -1.25], [-1.509, -0.392, -1.12], [0.71, 1.359, -2.804], [-0.431, -1.137, -2.378]]}

Bonds of each atom but hydrogen, with their lengths:
C5: H3 1.082, C8 1.389, C13 1.394
C6: N7 1.467, C8 1.383, C11 1.389
N7: C6 1.467, O14 1.223, O15 1.222
C8: C5 1.389, C6 1.383, H12 1.080
C11: C6 1.389, C18 1.385, H21 1.078
C13: C5 1.394, C18 1.397, C23 1.500
O14: N7 1.223
O15: N7 1.222
O16: H4 0.964, C24 1.410
C17: H2 1.089, H22 1.092, C24 1.518, S25 1.808
C18: H1 1.082, C11 1.385, C13 1.397
C23: C13 1.500, H19 1.088, H20 1.091, S25 1.817
C24: H9 1.096, H10 1.089, O16 1.410, C17 1.518
S25: C17 1.808, C23 1.817

Double bond: N7=O15
Aromatic bonds: C5:C8, C5:C13, C6:C8, C6:C11, C11:C18, C13:C18

SMILES: O=[N+]([O-])c1ccc(CSCCO)cc1

Atoms in the order of the SMILES: O15, N7, O14, C6, C11, C18, C13, C23, S25, C17, C24, O16, C5, C8